Geometry of N#CC[C@@H](C=O)/C=C\CCO, C8H11NO2 (calculated, gas phase, Å, at the energy minimum)

Rotational constants (GHz): 1.225, 0.819, 0.567

22
N#CC[C@@H](C=O)/C=C\CCO C8H11NO2
C -0.249 -0.926 -1.230
O -0.113 3.383 0.324
H -0.187 -2.893 -0.433
C 0.533 1.077 0.102
H -0.509 -1.309 -2.211
H 0.394 0.419 0.961
H 0.228 0.922 -2.069
H 0.318 -1.663 0.707
C 1.969 1.604 0.063
C -0.440 2.221 0.287
C -1.795 -1.870 0.512
H -1.493 1.912 0.374
N 3.658 -0.395 0.062
C 2.927 0.501 0.056
C -0.399 -1.882 -0.085
O -1.992 -0.603 1.132
H 2.161 2.241 0.925
C 0.160 0.342 -1.154
H 2.122 2.217 -0.825
H -1.884 -2.671 1.250
H -2.541 -2.034 -0.270
H -2.867 -0.590 1.523